**Conformers of N#C[C@@H]1c2cc(SCO)ccc2[C@@H]1CN (calculated, gas phase, atoms numbered as in the SMILES, hydrogens last, from a machine-learned potential, ±0.004 eV)**

conformer	shape	ΔE (eV)
1	C5-C6-S7-C8 -21°; C6-S7-C8-O9 76°; S7-C8-O9-H20 52°; C12-C13-C14-N15 -173°; C13-C14-N15-H26 81°	0.000
2	C5-C6-S7-C8 -153°; C6-S7-C8-O9 -77°; S7-C8-O9-H20 -52°; C12-C13-C14-N15 -174°; C13-C14-N15-H26 80°	0.011
3	C5-C6-S7-C8 -27°; C6-S7-C8-O9 76°; S7-C8-O9-H20 54°; C12-C13-C14-N15 -172°; C13-C14-N15-H26 -52°	0.022
4	C5-C6-S7-C8 152°; C6-S7-C8-O9 78°; S7-C8-O9-H20 53°; C12-C13-C14-N15 -173°; C13-C14-N15-H26 68°	0.035
5	C5-C6-S7-C8 -25°; C6-S7-C8-O9 77°; S7-C8-O9-H20 53°; C12-C13-C14-N15 70°; C13-C14-N15-H26 -73°	0.037